Proton affinities, calculated (gas phase, 298.15 K, machine-learned potential, ±3 kJ/mol)

**NC(=O)C1CCC2CCCNC2C1**

ion formed: atom, proton affinity (kJ/mol)
NC(=O)C1CCC2CCC[NH2+]C2C1: N, 1023
NC(=[OH+])C1CCC2CCCNC2C1: O, 897

**NC(=O)C1CCCC(Cl)(C(N)=O)CC1C(=O)Cc1nncnc1Br**

NC(=O)C1CCCC(Cl)(C(N)=O)CC1C(=O)Cc1[nH+]ncnc1Br: N, 947
NC(=O)C1CCCC(Cl)(C(N)=O)CC1C(=O)Cc1n[nH+]cnc1Br: N, 927
NC(=O)C1(Cl)CCCC(C(N)=[OH+])C(C(=O)Cc2nncnc2Br)C1: O, 926
NC(=O)C1CCCC(Cl)(C(N)=[OH+])CC1C(=O)Cc1nncnc1Br: O, 881
NC(=O)C1CCCC(Cl)(C(N)=O)CC1C(=O)Cc1nnc[nH+]c1Br: N, 870